# Proton affinities (computed, gas phase, 298.15 K, ±0.5 kcal/mol)

## COC(C)CCS

| ion formed | atom | proton affinity (kcal/mol) |
| --- | --- | --- |
| C[OH+]C(C)CCS | O | 206.3 |

## CC(=O)N(C)Cc1ccc(Cl)cc1

| ion formed | atom | proton affinity (kcal/mol) |
| --- | --- | --- |
| CC(=[OH+])N(C)Cc1ccc(Cl)cc1 | O | 217.5 |